## Enthalpies of isomers of C13H20FNO3SSi, calculated (gas phase, 298.15 K, machine-learned potential, ±0.3 kcal/mol)

isomer	enthalpy above the lowest of these (kcal/mol)
C[Si](C)(C)[C@@H]1CCC[C@@H](Oc2cc([N+](=O)[O-])c(F)s2)C1	0.3
C[Si](C)(C)[C@@H]1CCC[C@H](Oc2cc([N+](=O)[O-])c(F)s2)C1	0.0